Computed reaction energies (isolated molecules, 298.15 K, machine-learned potential, ±0.6 kcal/mol)

reaction                                                    type                                           reaction enthalpy (kcal/mol)
C=CCCC(C=C)C=C + O (water) ⇌ C=CC(C=C)CCCCO                 addition of water to the C=C bond              -7.3
C=CCCC(C=C)C=C + Br (hydrogen bromide) ⇌ C=CC(C=C)CCC(C)Br  addition of hydrogen bromide to the C=C bond   -20.0
C=CCCC(C=C)C=C + Cl (hydrogen chloride) ⇌ C=CCCC(C=C)CCCl   addition of hydrogen chloride to the C=C bond  -14.8
C=CCCC(C=C)C=C + O (water) ⇌ C=CCCC(C=C)CCO                 addition of water to the C=C bond              -8.6